# Geometry (computed, isolated molecules, Å, at the energy minimum)

22
C10H10N2
C -0.200 -0.264 -1.313
H 1.341 -2.794 -2.310
C 0.258 1.748 2.426
C 0.317 -2.495 -2.530
N -1.485 -0.936 -1.573
C -0.281 -1.746 -1.376
C -0.827 0.892 2.227
H -0.282 -2.264 -0.423
H -1.830 -0.400 0.833
C 1.012 1.314 0.185
H 0.291 0.212 -2.154
H 0.329 -1.871 -3.425
H -0.258 -3.394 -2.748
H 1.724 1.482 -0.613
N 0.560 2.949 4.704
H -1.697 -0.880 -2.563
C -0.065 0.452 -0.021
H -1.539 0.740 3.024
C -0.985 0.250 1.008
C 1.179 1.961 1.399
C 0.424 2.413 3.686
H 2.013 2.630 1.558

Structure: C[C@@H]1N[C@H]1c1ccc(C#N)cc1

13
C5H4N2O2
N 3.184 -1.149 -0.633
C 0.155 0.037 0.421
N 1.353 0.515 -0.260
O -0.792 2.106 -0.355
C -0.478 -1.121 -0.219
H -1.402 -2.912 -1.254
H 1.142 1.133 -1.032
O -1.736 1.060 1.397
C -0.973 -2.070 -0.770
H 0.408 -0.214 1.451
C -0.829 1.199 0.429
C 2.325 -0.382 -0.490
H -2.356 1.797 1.316

Structure: C#C[C@@H](NC#N)C(=O)O

11
C2H6O2Si
H -1.978 -0.097 1.876
O -0.352 1.192 -1.792
H -1.426 1.040 0.629
H 1.943 -0.310 0.553
C 0.619 0.463 -1.697
H -0.384 0.660 2.021
O -0.578 -0.851 0.607
H 1.059 -2.117 -0.800
C -1.116 0.258 1.319
H 1.420 0.542 -2.464
Si 0.793 -0.778 -0.254

Structure: CO[SiH2]C=O

19
C5H7F3N2OS
H 1.807 -1.894 1.444
H -2.649 0.665 -0.317
C -1.962 1.456 -0.619
F 0.187 -3.386 -1.810
N -0.052 0.312 0.272
C 1.082 -2.608 -1.233
H -2.495 2.402 -0.612
C -0.485 2.590 1.042
C -0.783 1.519 0.304
N 1.468 -1.376 0.643
H -0.362 -0.346 -0.426
H 0.364 2.627 1.701
S 1.655 0.550 2.366
F 1.334 -1.577 -2.030
F 2.206 -3.282 -1.064
O 0.531 -2.211 -0.045
H -1.644 1.251 -1.643
C 0.934 -0.140 1.059
H -1.134 3.449 0.969

Structure: C=C(C)NC(=S)NOC(F)(F)F

26
C10H12N2O2
O -1.328 0.884 1.985
C -0.911 4.158 -0.451
H -0.157 4.561 0.224
H 0.857 -3.426 2.942
N -0.457 1.798 -0.345
H -0.994 -1.058 2.312
H 1.156 -3.126 -1.280
H 1.849 -2.526 2.015
H -1.805 3.940 0.130
H -0.897 1.890 0.565
C 1.024 -1.122 -2.050
C 0.051 -2.913 1.128
C 0.826 -2.114 -1.093
C -0.019 0.510 -0.624
O 0.132 2.957 -2.236
C -0.226 -0.490 0.357
H 0.291 -3.857 0.630
C -0.895 -0.205 1.635
C 0.612 0.179 -1.830
H -1.130 4.900 -1.211
H 0.767 0.947 -2.568
H 1.511 -1.369 -2.982
C 0.205 -1.811 0.109
C -0.361 2.926 -1.126
N 0.885 -2.643 2.302
H -0.985 -2.991 1.462

Structure: CC(=O)Nc1cccc(CN)c1C=O

22
C6H11N3O2
H -0.283 1.790 2.433
H -1.131 -2.506 1.354
H 1.099 1.096 -0.437
C 0.698 1.393 2.176
O 1.758 3.451 1.599
N -1.186 -1.720 -0.546
H 0.458 -2.175 0.621
H -1.451 0.179 -3.063
C 1.356 2.372 1.205
H -2.382 -1.301 -2.753
N 1.443 1.977 -0.085
H -0.837 -1.370 -3.621
H 1.317 1.401 3.072
C 0.553 0.011 1.640
C -1.382 -0.878 -2.819
N -0.585 -0.497 1.395
H 1.475 -0.532 1.407
C -0.591 -1.025 -1.547
H -2.166 -1.922 -0.623
C -0.561 -1.802 0.753
O 0.537 -0.567 -1.431
H 1.861 2.625 -0.729

Structure: CC(=O)NC/N=C/CC(N)=O